Reaction thermochemistry, computed (isolated molecules, 298.15 K, machine-learned potential, ±3 kJ/mol)

| reaction | type | ΔH (kJ/mol) | ΔG (kJ/mol) |
| --- | --- | --- | --- |
| O=CCC=CC(=O)O + OO = O=C(O)C=CCC(=O)O + O | oxidation of the C(=O)-H group with hydrogen peroxide | -369.1 | -364.4 |
| O=CCC=CC(=O)O + Br = O=CCCC(Br)C(=O)O | addition of hydrogen bromide to the C=C bond | -58.0 | -12.0 |
| O=CCC=CC1CC1 + C = C=CC1CC1 + CCC=O | exchange of groups with methane | 16.5 | 8.9 |
| O=CCC=CC1CC1 + C#N = N#CC(O)CC=CC1CC1 | addition of hydrogen cyanide to the carbonyl group | -56.0 | -8.0 |
| O=CCC=CC1CCC1 + ClCl = O=CCC=CC1CCC1Cl + Cl | chlorination of a saturated carbon | -136.3 | -133.4 |
| O=CCC=CC1CCC1 + OO = O=C(O)CC=CC1CCC1 + O | oxidation of the C(=O)-H group with hydrogen peroxide | -371.1 | -364.4 |